Computed electron affinities of radicals (isolated molecules, 298.15 K, machine-learned potential, ±0.5 kcal/mol):

radical: anion, electron affinity (kcal/mol)
- [C]#CC1CC(=O)N(C)C1: [C-]#CC1CC(=O)N(C)C1, 75.6
- C#CC1[CH]C(=O)N(C)C1: C#CC1[CH-]C(=O)N(C)C1, 40.5
- [CH2]C(=O)CC#[N+][O-]: [CH2-]C(=O)CC#[N+][O-], 58.3
- CC(=O)[CH]C#[N+][O-]: CC(=O)[CH-]C#[N+][O-], 59.9